Enthalpies of isomers (computed, gas phase, 298.15 K)

**C8H11F3O2S (±1 kJ/mol)**

isomer: ΔH relative to the lowest isomer listed (kJ/mol)
O[C@@H]1CS[C@@H]2[C@H]1CC[C@H]2OC(F)(F)F: 0
O[C@@H]1CS[C@@H]2[C@H]1CC[C@@H]2OC(F)(F)F: 8
O[C@@H]1CS[C@@H]2[C@@H]1CC[C@H]2OC(F)(F)F: 44
O[C@@H]1CS[C@@H]2[C@@H]1CC[C@@H]2OC(F)(F)F: 45

**C11H8N2O (±3 kJ/mol)**

COc1ccc2ccc(C#N)cc2n1: 0
N#CCc1cc(-c2ccccc2)on1: 138
N#Cc1cc(Cc2ccccc2)no1: 168

**C14H20O (±1 kJ/mol)**

Cc1ccc([C@@H](O)/C=C/C(C)(C)C)cc1: 0
Cc1ccc([C@@H](O)/C=C\C(C)(C)C)cc1: 19

**C5H10ClN (±0.7 kJ/mol)**

CC/C(CCl)=N\C: 0
CC/C(CCl)=N/C: 3

**C15H16O (±1.1 kJ/mol)**

C#C[C@@H]1CCC=C[C@H]1c1ccc(OC)cc1: 0
C#C[C@@H]1CCC=C[C@@H]1c1ccc(OC)cc1: 4

**C7H15BN2O4 (±1 kJ/mol)**

O/N=C/OB(O)[C@@H]1CCC[C@@H](NO)C1: 0
O/N=C\OB(O)[C@@H]1CCC[C@H](NO)C1: 3
O/N=C\OB(O)[C@@H]1CCC[C@@H](NO)C1: 5
O/N=C/OB(O)[C@@H]1CCC[C@H](NO)C1: 10